## Geometry and vibrations, computed (gas phase, Å, at the energy minimum)

### C#C[C@H]1O[C@@]([Si](C)(C)C)(S(N)(=O)=O)N[C@H](C(=O)n2ccnn2)[C@H]1F, C12H18FN5O4SSi

Harmonic vibrations (cm^-1): 29, 43, 50, 58, 69, 88, 93, 104, 125, 138, 145, 152, 153, 159, 172, 181, 188, 197, 205, 214, 225, 228, 234, 261, 263, 289, 320, 329, 337, 372, 389, 411, 434, 472, 498, 522, 538, 581, 610, 624, 631, 644, 652, 666, 689, 694, 700, 703, 705, 707, 729, 766, 776, 796, 807, 836, 861, 874, 875, 879, 898, 900, 919, 952, 990, 1020, 1025, 1054, 1079, 1100, 1105, 1122, 1130, 1149, 1166, 1197, 1209, 1221, 1281, 1285, 1291, 1292, 1295, 1313, 1340, 1348, 1373, 1382, 1396, 1429, 1456, 1465, 1466, 1470, 1471, 1476, 1488, 1502, 1538, 1591, 1810, 2174, 3024, 3032, 3032, 3043, 3081, 3103, 3105, 3107, 3113, 3122, 3127, 3141, 3286, 3308, 3455, 3486, 3512, 3632
Zero-point energy: 196.4 kcal/mol
Entropy at 298.15 K (vibrations below 60 cm^-1 counted as 60): 711.2 J/(mol K)
Rotational constants (GHz): 0.283, 0.187, 0.160

42
C#C[C@H]1O[C@@]([Si](C)(C)C)(S(N)(=O)=O)N[C@H](C(=O)n2ccnn2)[C@H]1F C12H18FN5O4SSi
H 2.01 2.69 2.62
Si 0.85 0.56 2.19
H -0.91 0.88 3.90
F -2.00 1.53 -2.77
H -2.22 -0.89 2.96
H 1.61 2.53 0.91
C -2.10 1.45 -0.41
H -1.03 -0.70 -1.90
C -1.20 1.43 -1.65
C 0.02 0.32 3.84
C -4.28 -0.07 -0.66
H 2.87 -0.29 1.05
N 2.25 -2.78 -2.74
H -0.54 2.30 -1.63
C 1.24 2.36 1.92
O 0.77 1.28 -3.53
C 2.85 -2.25 -3.86
N 1.39 -1.93 -2.29
H -0.16 -0.73 4.05
H 0.67 0.71 4.63
C 2.38 -0.47 2.00
N -2.49 -1.24 2.05
H 0.36 2.99 2.07
C 2.34 -1.01 -4.09
O -1.73 -2.02 -0.16
H 0.94 -0.77 -0.47
C -0.38 0.16 -1.72
H -2.45 2.47 -0.27
C -0.40 0.13 0.76
H 3.09 -0.21 2.79
S -1.22 -1.51 1.07
H 2.16 -1.54 2.08
N 0.38 0.08 -0.46
O -0.26 -2.25 1.83
H 2.51 -0.25 -4.83
C -3.28 0.59 -0.55
C 0.62 0.30 -2.85
H 3.60 -2.80 -4.40
N 1.43 -0.84 -3.09
O -1.33 1.19 0.76
H -3.21 -0.69 1.60
H -5.13 -0.69 -0.77

### C#C[C@H]1O[C@@]([Si](C)(C)C)(S(N)(=O)=O)N[C@H](C(=O)n2ccnn2)[C@@H]1F, C12H18FN5O4SSi

Harmonic vibrations (cm^-1): 24, 37, 44, 51, 64, 77, 84, 98, 118, 121, 142, 146, 162, 177, 183, 197, 198, 210, 225, 228, 234, 240, 246, 274, 279, 286, 318, 335, 343, 365, 383, 415, 444, 460, 501, 516, 532, 580, 590, 598, 611, 638, 641, 658, 673, 688, 692, 700, 705, 708, 717, 763, 780, 801, 806, 842, 864, 871, 874, 878, 896, 912, 920, 953, 991, 1003, 1036, 1065, 1082, 1087, 1097, 1099, 1114, 1141, 1166, 1195, 1227, 1241, 1273, 1283, 1292, 1297, 1300, 1321, 1338, 1350, 1369, 1385, 1401, 1407, 1455, 1464, 1467, 1470, 1474, 1478, 1490, 1509, 1540, 1603, 1808, 2188, 3024, 3026, 3032, 3050, 3102, 3105, 3108, 3115, 3122, 3125, 3133, 3139, 3286, 3309, 3461, 3534, 3555, 3647
Zero-point energy: 196.6 kcal/mol
Entropy at 298.15 K (vibrations below 60 cm^-1 counted as 60): 711.7 J/(mol K)
Rotational constants (GHz): 0.337, 0.149, 0.140

42
C#C[C@H]1O[C@@]([Si](C)(C)C)(S(N)(=O)=O)N[C@H](C(=O)n2ccnn2)[C@@H]1F C12H18FN5O4SSi
H -0.74 -0.83 -1.60
C 0.23 1.06 -1.66
H 2.89 -2.36 1.47
C 0.69 -3.67 1.66
H -1.02 -3.06 -1.03
O 2.40 0.94 1.45
F -0.86 1.43 -2.45
N -0.36 0.43 0.69
C -1.60 -2.80 -0.14
C -0.79 5.81 -1.45
H 0.94 1.97 0.15
H -0.88 -1.49 3.58
H -2.16 -3.68 0.17
H 3.38 -1.25 0.31
N 0.45 5.26 -1.66
H 1.30 -3.46 2.53
C 0.48 -0.72 0.66
H -1.35 0.25 0.66
O 1.54 -0.76 3.06
C 0.02 1.52 -0.20
H -2.33 -2.03 -0.41
C 1.31 -1.34 -4.00
C -1.09 2.55 -0.14
Si -0.49 -2.28 1.28
H -2.21 -1.00 2.53
N 0.47 4.06 -1.20
O 1.10 -0.95 -0.63
C 0.29 -0.47 -1.70
H 1.11 1.52 -2.09
C -1.52 -1.81 2.76
H -2.11 -2.67 3.08
S 1.93 -0.37 1.74
N 3.11 -1.40 1.27
H -2.60 4.88 -0.50
H 1.71 -1.68 -4.92
C -1.58 4.88 -0.84
H 1.33 -3.90 0.80
H -1.02 6.81 -1.76
H 0.11 -4.57 1.87
N -0.76 3.80 -0.69
O -2.18 2.34 0.31
C 0.85 -0.96 -2.95

### C#C[C@H]1O[C@@]1(O)CNc1cccc(C(=O)OC)c1, C13H13NO4

Harmonic vibrations (cm^-1): 24, 30, 47, 71, 94, 112, 128, 152, 164, 180, 212, 224, 259, 292, 339, 347, 376, 421, 436, 438, 466, 502, 524, 566, 569, 585, 626, 649, 664, 676, 690, 701, 769, 774, 805, 826, 859, 882, 913, 933, 935, 1002, 1012, 1013, 1026, 1049, 1089, 1113, 1134, 1141, 1186, 1198, 1223, 1248, 1261, 1273, 1294, 1323, 1343, 1352, 1378, 1392, 1451, 1480, 1481, 1496, 1509, 1525, 1532, 1544, 1641, 1663, 1775, 2180, 3054, 3065, 3114, 3148, 3161, 3179, 3183, 3193, 3209, 3229, 3463, 3607, 3686
Zero-point energy: 151.4 kcal/mol
Entropy at 298.15 K (vibrations below 60 cm^-1 counted as 60): 552.9 J/(mol K)
Rotational constants (GHz): 1.281, 0.158, 0.153

31
C#C[C@H]1O[C@@]1(O)CNc1cccc(C(=O)OC)c1 C13H13NO4
O -3.59 0.36 -0.99
H -3.06 5.84 0.99
C 1.57 0.33 -1.36
H 3.94 -4.86 0.61
C 1.82 -1.51 0.16
H 0.19 -1.87 1.49
H 1.96 0.94 -2.16
H 4.75 -3.74 1.72
C -2.92 1.49 -0.63
C -3.18 4.96 0.41
C 0.31 0.60 -0.84
C 4.51 -3.94 0.68
H -4.39 2.73 -1.65
C -0.21 -0.19 0.19
H -1.36 2.15 0.68
O 3.75 -2.85 0.14
O 2.18 -3.32 1.67
C -3.49 2.77 -1.04
C -3.31 3.97 -0.26
H -1.61 -0.40 1.61
H -0.27 1.41 -1.26
H 3.31 -0.94 -1.27
C 2.33 -0.72 -0.87
C 2.57 -2.64 0.75
H 5.41 -3.99 0.08
N -1.49 0.02 0.71
C -2.10 1.35 0.63
H -3.05 -0.38 -0.67
C 0.56 -1.24 0.69
H -2.78 1.45 1.48
O -2.32 2.23 -1.70